Enthalpies of isomers of C5H8O4, calculated (isolated molecules, 298.15 K, from a machine-learned potential, ±0.018 eV):

isomer	ΔH relative to the lowest isomer listed (eV)
COCOC(=O)CC=O	0.000
COCC(=O)OCC=O	0.266